**Computed bonds broken and formed (isolated molecules, 298.15 K, bond dissociation enthalpies in kJ/mol, from a machine-learned potential, ±2 kJ/mol)**

CC(C)CN=CS(C)=O + hydrogen chloride (Cl) → CS(=O)C=NCCl + propane (CCC)
Broken: C-C in CC(C)CN=CS(C)=O 319.4, Cl-H in hydrogen chloride (Cl) 431.1
Formed: C-Cl in CS(=O)C=NCCl 290.1, C-H in propane (CCC) 411.8
ΔH = 750.5 - 701.9 = 48.6 kJ/mol